# Calculated tautomeric equilibria (isolated molecules, 298.15 K, from a machine-learned potential, ±0.3 kcal/mol)

{"tautomer_a": "C=C(O)C=NC", "tautomer_b": "CN=CC(C)=O", "delta_h_a_to_b_kcal_per_mol": -5.1, "delta_g_a_to_b_kcal_per_mol": -6.3}